**Enthalpies of isomers, calculated (gas phase, 298.15 K)**

C12H13NO2S (±0.3 kcal/mol)

| isomer | relative enthalpy (kcal/mol) |
| --- | --- |
| O=C1NC(=O)[C@@H](C2CCC2)[C@@H]1c1cccs1 | 0.0 |
| O=C1NC(=O)[C@@H](C2CCC2)[C@H]1c1cccs1 | 0.5 |

C5H7FO (±0.17 kcal/mol)

| isomer | relative enthalpy (kcal/mol) |
| --- | --- |
| C/C(=C/C=O)CF | 0.8 |
| C/C(=C\C=O)CF | 0.0 |

C8H12O3S (±0.5 kcal/mol)

| isomer | relative enthalpy (kcal/mol) |
| --- | --- |
| COC(CO)(OC)c1cccs1 | 0.0 |
| COC(CS)(OC)c1ccco1 | 8.5 |
| C=C(C)/C=C/C(=O)CS(C)(=O)=O | 1.5 |
| CC(=O)C/C=C/C(=O)C[S@@](C)=O | 4.3 |
| CC(=O)CC=C=CCS(C)(=O)=O | 17.2 |
| C=CC/C=C/C(=O)OC[S@@](C)=O | 16.6 |
| C=C(C)CC(=O)/C=C/S(C)(=O)=O | 9.9 |
| C=CCCOC(=O)/C=C/[S@@](C)=O | 14.9 |